# Electron affinities of radicals, computed (gas phase, 298.15 K, machine-learned potential, ±0.03 eV)

radical: anion | electron affinity (eV)
CC[CH]C(=O)Nc1cccc(OC)c1: CC[CH-]C(=O)Nc1cccc(OC)c1 | 1.879
CCCC(=O)[N]c1cccc(OC)c1: CCCC(=O)[N-]c1cccc(OC)c1 | 2.757